# Bond strengths (computed, isolated molecules, 298.15 K, machine-learned potential, ±0.03 eV)

## Nc1cc(NS(=O)(=O)c2nn[nH]n2)c(F)nc1C(F)F

| bond | radicals formed | bond dissociation enthalpy (eV) |
| --- | --- | --- |
| N-S | [NH]c1cc(N)c(C(F)F)nc1F + O=[S](=O)c1nn[nH]n1 | 2.870 |
| C-S | Nc1cc(N[S](=O)=O)c(F)nc1C(F)F + [c]1nn[nH]n1 | 3.712 |
| N-H | [NH]c1cc(NS(=O)(=O)c2nn[nH]n2)c(F)nc1C(F)F + [H] | 4.119 |
| C-H | Nc1cc(NS(=O)(=O)c2nn[nH]n2)c(F)nc1[C](F)F + [H] | 4.147 |
| N-H | Nc1cc([N]S(=O)(=O)c2nn[nH]n2)c(F)nc1C(F)F + [H] | 4.212 |
| C-C | Nc1[c]nc(F)c(NS(=O)(=O)c2nn[nH]n2)c1 + F[CH]F | 4.512 |
| C-F | Nc1cc(NS(=O)(=O)c2nn[nH]n2)c(F)nc1[CH]F + [F] | 4.641 |
| C-N | Nc1c[c]c(F)nc1C(F)F + [NH]S(=O)(=O)c1nn[nH]n1 | 4.689 |
| C-N | [NH2] + O=S(=O)(Nc1c[c]c(C(F)F)nc1F)c1nn[nH]n1 | 4.692 |
| C-H | Nc1[c]c(NS(=O)(=O)c2nn[nH]n2)c(F)nc1C(F)F + [H] | 5.014 |
| N-H | Nc1cc(NS(=O)(=O)C2=N[N]N=N2)c(F)nc1C(F)F + [H] | 5.032 |
| C-F | Nc1cc(NS(=O)(=O)c2nn[nH]n2)[c]nc1C(F)F + [F] | 5.429 |

## Nc1cc(O)ccc1C(Br)C=O

| bond | radicals formed | bond dissociation enthalpy (eV) |
| --- | --- | --- |
| C-Br | Nc1cc(O)ccc1[CH]C=O + [Br] | 2.066 |
| C-C | Nc1cc(O)ccc1[CH]Br + [CH]=O | 3.079 |
| C-H | Nc1cc(O)ccc1[C](Br)C=O + [H] | 3.525 |
| O-H | Nc1cc([O])ccc1C(Br)C=O + [H] | 3.842 |
| C-H | Nc1cc(O)ccc1C(Br)[C]=O + [H] | 3.877 |
| N-H | [NH]c1cc(O)ccc1C(Br)C=O + [H] | 4.001 |
| C-C | Nc1[c]ccc(O)c1 + O=C[CH]Br | 4.204 |
| C-N | [NH2] + O=CC(Br)c1[c]cc(O)cc1 | 4.616 |
| C-O | Nc1c[c]ccc1C(Br)C=O + [OH] | 4.862 |
| C-H | Nc1cc(O)c[c]c1C(Br)C=O + [H] | 4.895 |
| C-H | Nc1cc(O)[c]cc1C(Br)C=O + [H] | 4.966 |
| C-H | Nc1[c]c(O)ccc1C(Br)C=O + [H] | 4.966 |